Calculated dissociation curves of [C-]#[N+]CCF and C#N (hydrogen cyanide), C···C (isolated molecules, molecules kept rigid in the shapes that they have in contact, zero with the same shapes far apart, ±0.4 kJ/mol):

distance (Å): energy (kJ/mol)
- 2.87: -13.9
- 3.07: -20.8
- 3.27: -22.3
- 3.47: -21.4
- 3.67: -19.3
- 3.97: -15.8
- 4.27: -12.7
- 4.77: -8.8
- 5.27: -6.2
- 6.27: -3.2
- 7.27: -1.9
- 9.27: -0.8